**Computed molecules in contact (isolated molecules, best geometry found, against the relaxed molecules far apart, ±0.004 eV)**

pair	energy gained on contact (eV)	closest contact
C=C=CC=C with Nc1ccccc1 (aniline)	0.170	H···H 2.72 Å

25
C=C=CC=C and Nc1ccccc1, energy gained on contact 0.170 eV
C 1.904 -1.541 -1.021
C 1.246 -0.784 -1.856
C 0.573 0.000 -2.670
C 0.739 1.450 -2.695
C 0.006 2.260 -3.468
H 1.504 -1.747 -0.036
H 2.859 -1.971 -1.292
H -0.148 -0.439 -3.351
H 1.491 1.859 -2.032
H -0.753 1.868 -4.131
H 0.157 3.329 -3.458
N -0.136 1.546 0.582
C -0.473 0.432 1.352
C -0.191 0.409 2.721
C -0.464 -0.723 3.476
C -1.015 -1.856 2.885
C -1.296 -1.835 1.523
C -1.033 -0.703 0.761
H -0.600 1.599 -0.310
H -0.176 2.421 1.076
H 0.251 1.281 3.187
H -0.241 -0.720 4.534
H -1.225 -2.735 3.475
H -1.728 -2.704 1.046
H -1.251 -0.697 -0.299